A distorted molecule, calculated positions (Å) and forces (eV/Å, ±0.009). Atoms in the order of the SMILES, hydrogens last

# O=C(C(=O)c1ccc(Cl)cc1)c1ccc(F)cc1

Energy above the relaxed shape: 0.35 eV

O1: at (1.06, 1.23, -1.52); force (-0.76, -0.14, 0.48)
C2: at (0.12, 1.00, -0.76); force (1.72, 0.34, -0.81)
C3: at (0.44, 0.95, 0.69); force (0.59, 0.05, 2.24)
O4: at (-0.15, 1.67, 1.48); force (-0.25, 0.13, -0.52)
C5: at (1.52, 0.05, 1.21); force (-0.70, -0.30, -1.11)
C6: at (2.11, -0.89, 0.36); force (-0.28, 0.56, -0.47)
C7: at (3.02, -1.77, 0.85); force (0.87, -0.65, -0.11)
C8: at (3.39, -1.75, 2.19); force (0.14, -0.58, 0.45)
Cl9: at (4.58, -2.88, 2.79); force (-0.35, 0.39, -0.28)
C10: at (2.78, -0.89, 3.07); force (-1.06, 1.59, 0.37)
C11: at (1.80, 0.03, 2.57); force (1.29, -0.90, 0.33)
C12: at (-1.24, 0.84, -1.19); force (-1.00, -0.20, -1.89)
C13: at (-1.51, 0.95, -2.59); force (0.54, 0.61, -0.39)
C14: at (-2.79, 0.80, -3.09); force (-0.11, -0.28, -0.37)
C15: at (-3.83, 0.48, -2.20); force (0.79, 0.31, -0.63)
F16: at (-5.06, 0.33, -2.67); force (-0.35, -0.04, -0.21)
C17: at (-3.60, 0.34, -0.86); force (1.18, -0.09, 1.80)
C18: at (-2.28, 0.52, -0.35); force (-1.71, 0.07, -1.11)
H19: at (1.90, -0.90, -0.72); force (-0.03, 0.08, 0.54)
H20: at (3.51, -2.46, 0.19); force (0.11, -0.25, -0.17)
H21: at (3.01, -0.84, 4.13); force (0.07, -0.29, -0.42)
H22: at (1.34, 0.73, 3.24); force (-0.19, 0.12, 0.08)
H23: at (-0.67, 1.23, -3.26); force (-0.79, -0.39, 0.61)
H24: at (-3.01, 0.88, -4.17); force (0.19, 0.03, 0.78)
H25: at (-4.41, 0.11, -0.17); force (0.15, 0.05, -0.31)
H26: at (-2.08, 0.47, 0.68); force (-0.08, -0.20, 1.11)

Bond to hydrogen, length, relaxed length, force on H away from its neighbour:
C6–H19 1.10 1.08 -0.53
C7–H20 1.07 1.08 0.32
C10–H21 1.09 1.08 -0.41
C11–H22 1.07 1.08 0.21
C13–H23 1.11 1.08 -1.06
C14–H24 1.11 1.08 -0.80
C17–H25 1.09 1.07 -0.32
C18–H26 1.05 1.08 1.08